Calculated vibrations (isolated molecules, harmonic):

**C#C[C@@H]1C[C@@H](F)[C@@H](OCc2ccc3ncoc3c2)CCO1, C16H16FNO3**

Vibrational wavenumbers, cm⁻¹: 19, 24, 36, 50, 88, 104, 139, 151, 178, 225, 246, 252, 260, 284, 317, 340, 357, 384, 411, 429, 434, 464, 482, 533, 548, 589, 608, 631, 635, 648, 671, 675, 697, 767, 781, 819, 830, 835, 845, 882, 887, 899, 911, 933, 935, 959, 965, 979, 1032, 1039, 1057, 1076, 1096, 1109, 1111, 1118, 1132, 1147, 1156, 1168, 1213, 1222, 1256, 1273, 1288, 1291, 1300, 1312, 1332, 1341, 1355, 1359, 1373, 1388, 1392, 1408, 1412, 1417, 1436, 1468, 1473, 1497, 1501, 1520, 1523, 1565, 1646, 1671, 2181, 3003, 3011, 3029, 3036, 3047, 3073, 3083, 3084, 3092, 3100, 3134, 3174, 3215, 3224, 3277, 3463
Zero-point energy: 776.6 kJ/mol
Entropy at 298.15 K (vibrations below 60 cm^-1 counted as 60): 565.5 J/(mol K)
Rotational constants (GHz): 0.723, 0.152, 0.134

**C#C[C@@H]1C[C@@H](F)[C@H](OCc2ccc3ncoc3c2)CCO1, C16H16FNO3**

Vibrational wavenumbers, cm⁻¹: 19, 21, 32, 47, 88, 116, 124, 144, 162, 200, 239, 246, 289, 293, 314, 345, 356, 397, 411, 426, 434, 439, 493, 511, 555, 597, 612, 632, 644, 647, 677, 688, 695, 769, 780, 786, 814, 843, 857, 880, 888, 902, 924, 932, 946, 953, 974, 989, 1003, 1036, 1042, 1062, 1094, 1111, 1119, 1131, 1144, 1150, 1168, 1176, 1214, 1244, 1253, 1278, 1290, 1299, 1304, 1316, 1328, 1332, 1335, 1363, 1371, 1381, 1396, 1402, 1405, 1415, 1421, 1474, 1480, 1507, 1508, 1524, 1526, 1563, 1645, 1669, 2169, 3031, 3037, 3049, 3054, 3061, 3069, 3088, 3100, 3100, 3112, 3124, 3185, 3209, 3214, 3278, 3462
Zero-point energy: 777.3 kJ/mol
Entropy at 298.15 K (vibrations below 60 cm^-1 counted as 60): 566.8 J/(mol K)
Rotational constants (GHz): 0.574, 0.168, 0.156

**CN[C@@]12C[C@@H](CS(C)(=O)=O)CC[C@H]1CCCN2, C12H24N2O2S**

Vibrational wavenumbers, cm⁻¹: 6, 52, 76, 118, 140, 158, 160, 181, 201, 209, 241, 268, 290, 300, 307, 345, 360, 368, 375, 409, 435, 459, 487, 501, 525, 534, 560, 592, 662, 698, 755, 761, 772, 776, 825, 847, 864, 885, 892, 910, 942, 965, 970, 976, 984, 1016, 1025, 1054, 1070, 1101, 1108, 1112, 1125, 1141, 1147, 1156, 1171, 1176, 1183, 1206, 1212, 1221, 1243, 1270, 1287, 1300, 1309, 1330, 1344, 1350, 1362, 1367, 1378, 1382, 1390, 1393, 1400, 1408, 1414, 1450, 1455, 1464, 1464, 1472, 1488, 1490, 1490, 1499, 1502, 1508, 1510, 1521, 1536, 2938, 2983, 3007, 3018, 3026, 3028, 3036, 3038, 3047, 3060, 3064, 3066, 3075, 3078, 3082, 3083, 3090, 3110, 3117, 3142, 3167, 3174, 3521, 3550
Zero-point energy: 960.9 kJ/mol
Entropy at 298.15 K (vibrations below 60 cm^-1 counted as 60): 539.7 J/(mol K)
Rotational constants (GHz): 0.962, 0.236, 0.217

**CN[C@@]12C[C@H](CS(C)(=O)=O)CC[C@@H]1CCCN2, C12H24N2O2S**

Vibrational wavenumbers, cm⁻¹: 28, 37, 74, 78, 111, 129, 171, 181, 196, 213, 227, 240, 275, 278, 309, 317, 356, 368, 369, 409, 437, 444, 471, 487, 514, 546, 570, 600, 616, 718, 747, 750, 770, 774, 801, 839, 864, 883, 901, 912, 932, 968, 980, 994, 1001, 1015, 1032, 1041, 1073, 1098, 1106, 1119, 1137, 1142, 1153, 1159, 1164, 1171, 1183, 1200, 1222, 1245, 1257, 1289, 1293, 1299, 1322, 1331, 1337, 1349, 1352, 1366, 1369, 1379, 1386, 1393, 1399, 1405, 1415, 1450, 1452, 1464, 1464, 1475, 1486, 1492, 1495, 1501, 1503, 1510, 1516, 1522, 1542, 3008, 3011, 3025, 3030, 3031, 3040, 3045, 3047, 3054, 3058, 3060, 3067, 3074, 3083, 3085, 3088, 3090, 3100, 3110, 3119, 3166, 3174, 3503, 3534
Zero-point energy: 960.4 kJ/mol
Entropy at 298.15 K (vibrations below 60 cm^-1 counted as 60): 550.2 J/(mol K)
Rotational constants (GHz): 0.799, 0.241, 0.234